# Heats of reaction (calculated, isolated molecules, 298.15 K, ±0.5 kcal/mol)

reaction: ΔH (kcal/mol)
- O=[N+]([O-])C1=NNCC1 + 3 hydrogen ([H][H]) ⇌ NC1=NNCC1 + 2 water (O): -116.4
- O=[N+]([O-])C1=NNCC1 + chlorine (ClCl) ⇌ O=[N+]([O-])C1=NNC(Cl)C1 + hydrogen chloride (Cl): -31.9
- OB(O)C1=NNCC1 + hydrogen ([H][H]) ⇌ OB(O)C1CCNN1: -8.5
- OB(O)C1=NNCC1 + chlorine (ClCl) ⇌ OB(O)C1=NNCC1Cl + hydrogen chloride (Cl): -29.0
- OCC1=NNCC1 + methane (C) ⇌ CC1=NNCC1 + methanol (CO): 5.3
- OCC1=NNCC1 + hydrogen ([H][H]) ⇌ OCC1CCNN1: -11.3
- SC1=NNCC1 + chlorine (ClCl) ⇌ SC1=NNCC1Cl + hydrogen chloride (Cl): -27.6
- SC1=NNCC1 + chlorine (ClCl) ⇌ SC1=NNC(Cl)C1 + hydrogen chloride (Cl): -33.7
- C#CCn1cccc1 + nitric acid (O[N+](=O)[O-]) ⇌ C#CCn1ccc([N+](=O)[O-])c1 + water (O): -31.1
- C#CCn1cccc1 + methane (C) ⇌ propyne (C#CC) + Cn1cccc1: -0.2
- C#Cn1cccc1 + hydrogen ([H][H]) ⇌ C=Cn1cccc1: -49.3
- C#Cn1cccc1 + nitric acid (O[N+](=O)[O-]) ⇌ C#Cn1cccc1[N+](=O)[O-] + water (O): -24.4